Electron affinities of radicals, computed (gas phase, 298.15 K, ±2 kJ/mol)

radical: anion; electron affinity (kJ/mol)
CC(CCN)OP([O])(=O)O: CC(CCN)OP(=O)([O-])O; 410.1